Bond lengths and angles (calculated, isolated molecules, atoms numbered as in the SMILES, hydrogens last)

CC(=O)CC[C@@H](C)S(C)(=O)=O

bond: length (Å)
C1-C2: 1.502
C2=O3: 1.214
C2-C4: 1.513
C4-C5: 1.523
C5-C6: 1.533
C6-C7: 1.523
C6-S8: 1.788
S8-C9: 1.768
S8=O10: 1.440
S8=O11: 1.437
C1-H12: 1.085
C1-H13: 1.090
C1-H14: 1.091
C4-H15: 1.089
C4-H16: 1.094
C5-H17: 1.091
C5-H18: 1.090
C6-H19: 1.090
C7-H20: 1.089
C7-H21: 1.090
C7-H22: 1.088
C9-H23: 1.087
C9-H24: 1.088
C9-H25: 1.085

angle: value (degrees)
C1-C2-O3: 122.4
C1-C2-C4: 116.1
O3-C2-C4: 121.5
C2-C4-C5: 113.7
C4-C5-C6: 116.6
C5-C6-C7: 110.2
C5-C6-S8: 109.3
C7-C6-S8: 111.2
C6-S8-C9: 105.3
C6-S8-O10: 108.1
C6-S8-O11: 108.4
C9-S8-O10: 106.8
C9-S8-O11: 108.1
O10-S8-O11: 119.3

O=C(O)[C@@H]1C[C@@H]1/C=C/c1ccco1

bond: length (Å)
O1=C2: 1.206
C2-O3: 1.349
C2-C4: 1.476
C4-C5: 1.501
C5-C6: 1.495
C6-C7: 1.470
C7=C8: 1.340
C8-C9: 1.443
C9:C10: 1.364
C10:C11: 1.429
C11:C12: 1.355
C12:O13: 1.359
C6-C4: 1.535
O13:C9: 1.363
O3-H14: 0.965
C4-H15: 1.078
C5-H16: 1.080
C5-H17: 1.079
C6-H18: 1.082
C7-H19: 1.082
C8-H20: 1.084
C10-H21: 1.076
C11-H22: 1.075
C12-H23: 1.074

angle: value (degrees)
O1-C2-O3: 122.5
O1-C2-C4: 126.0
O3-C2-C4: 111.5
C2-C4-C5: 117.9
C2-C4-C6: 118.6
C5-C4-C6: 59.0
C4-C5-C6: 61.6
C5-C6-C7: 120.9
C5-C6-C4: 59.4
C7-C6-C4: 121.4
C6-C7-C8: 122.4
C7-C8-C9: 124.5
C8-C9-C10: 131.9
C8-C9-O13: 118.3

N#CCOC(=S)Cc1ccc(F)cc1

bond: length (Å)
N1#C2: 1.155
C2-C3: 1.462
C3-O4: 1.425
O4-C5: 1.341
C5=S6: 1.625
C5-C7: 1.505
C7-C8: 1.511
C8:C9: 1.394
C9:C10: 1.389
C10:C11: 1.383
C11-F12: 1.342
C11:C13: 1.383
C13:C14: 1.390
C14:C8: 1.393
C3-H15: 1.089
C3-H16: 1.089
C7-H17: 1.090
C7-H18: 1.086
C9-H19: 1.082
C10-H20: 1.080
C13-H21: 1.079
C14-H22: 1.081

angle: value (degrees)
N1-C2-C3: 178.0
C2-C3-O4: 107.0
C3-O4-C5: 116.7
O4-C5-S6: 125.2
O4-C5-C7: 109.4
S6-C5-C7: 125.4
C5-C7-C8: 109.8
C7-C8-C9: 120.0
C7-C8-C14: 120.8
C9-C8-C14: 119.2
C8-C9-C10: 120.8
C9-C10-C11: 118.4
C10-C11-F12: 118.8
C10-C11-C13: 122.4

COC(=O)C[C@@H](C#N)[S@](C)=O

bond: length (Å)
C1-O2: 1.435
O2-C3: 1.335
C3=O4: 1.204
C3-C5: 1.508
C5-C6: 1.522
C6-C7: 1.456
C7#N8: 1.157
C6-S9: 1.846
S9-C10: 1.793
S9=O11: 1.478
C1-H12: 1.083
C1-H13: 1.086
C1-H14: 1.086
C5-H15: 1.092
C5-H16: 1.089
C6-H17: 1.091
C10-H18: 1.088
C10-H19: 1.087
C10-H20: 1.089

angle: value (degrees)
C1-O2-C3: 114.5
O2-C3-O4: 124.4
O2-C3-C5: 110.9
O4-C3-C5: 124.6
C3-C5-C6: 111.0
C5-C6-C7: 113.0
C5-C6-S9: 107.6
C7-C6-S9: 109.2
C6-C7-N8: 176.4
C6-S9-C10: 95.9
C6-S9-O11: 104.5
C10-S9-O11: 107.1

CS(=O)(=O)/C=C/C=C/C1CCC1

bond: length (Å)
C1-S2: 1.767
S2=O3: 1.434
S2=O4: 1.434
S2-C5: 1.749
C5=C6: 1.339
C6-C7: 1.448
C7=C8: 1.342
C8-C9: 1.481
C9-C10: 1.552
C10-C11: 1.543
C11-C12: 1.543
C12-C9: 1.552
C1-H13: 1.086
C1-H14: 1.088
C1-H15: 1.087
C5-H16: 1.082
C6-H17: 1.085
C7-H18: 1.085
C8-H19: 1.087
C9-H20: 1.091
C10-H21: 1.090
C10-H22: 1.087
C11-H23: 1.089
C11-H24: 1.087
C12-H25: 1.087
C12-H26: 1.090

angle: value (degrees)
C1-S2-O3: 107.7
C1-S2-O4: 107.5
C1-S2-C5: 103.5
O3-S2-O4: 120.4
O3-S2-C5: 108.7
O4-S2-C5: 107.8
S2-C5-C6: 120.4
C5-C6-C7: 124.0
C6-C7-C8: 122.4
C7-C8-C9: 125.1
C8-C9-C10: 118.5
C8-C9-C12: 118.6
C10-C9-C12: 87.3
C9-C10-C11: 88.5

CS(=O)(=O)/C=C\C=C\C1CCC1

bond: length (Å)
C1-S2: 1.768
S2=O3: 1.434
S2=O4: 1.433
S2-C5: 1.753
C5=C6: 1.344
C6-C7: 1.449
C7=C8: 1.343
C8-C9: 1.481
C9-C10: 1.552
C10-C11: 1.543
C11-C12: 1.543
C12-C9: 1.552
C1-H13: 1.086
C1-H14: 1.086
C1-H15: 1.088
C5-H16: 1.081
C6-H17: 1.086
C7-H18: 1.080
C8-H19: 1.088
C9-H20: 1.091
C10-H21: 1.087
C10-H22: 1.091
C11-H23: 1.089
C11-H24: 1.087
C12-H25: 1.087
C12-H26: 1.090

angle: value (degrees)
C1-S2-O3: 107.5
C1-S2-O4: 107.6
C1-S2-C5: 103.0
O3-S2-O4: 120.1
O3-S2-C5: 110.5
O4-S2-C5: 106.8
S2-C5-C6: 126.8
C5-C6-C7: 129.3
C6-C7-C8: 120.7
C7-C8-C9: 124.9
C8-C9-C10: 118.7
C8-C9-C12: 118.4
C10-C9-C12: 87.3
C9-C10-C11: 88.5